Bonds broken and formed, calculated (isolated molecules, 298.15 K, bond dissociation enthalpies in kJ/mol, ±2 kJ/mol)

COP(OC)OCCO + chlorine, ClCl → hydrogen chloride, Cl + COP(OCCl)OCCO
Broken: H-C in COP(OC)OCCO 410, Cl-Cl in chlorine, ClCl 242
Formed: H-Cl in hydrogen chloride, Cl 431, C-Cl in COP(OCCl)OCCO 342
ΔH = 652 - 773 = -121 kJ/mol

COP(OC)OCN + hydrogen chloride, Cl → NCl + trimethyl phosphite, COP(OC)OC
Broken: N-C in COP(OC)OCN 374, Cl-H in hydrogen chloride, Cl 431
Formed: N-Cl in NCl 256, C-H in trimethyl phosphite, COP(OC)OC 408
ΔH = 805 - 664 = 141 kJ/mol